Heats of reaction, calculated (isolated molecules, 298.15 K, ±0.5 kcal/mol):

reaction: reaction enthalpy (kcal/mol)
- C=CP(C)C + 1,3-butadiene, C=CC=C -> CP(C)C1CC=CCC1: -39.1
- C=CP(C)C + water, O -> CP(C)CCO: -9.3
- C=CP(C)C + chlorine, ClCl -> C=CP(C)CCl + hydrogen chloride, Cl: -27.0
- C=CP(C)C + hydrogen chloride, Cl -> CC(Cl)P(C)C: -16.9